Dissociation curves of C[SiH2]N and benzene (c1ccccc1), Si···C (computed, isolated molecules, molecules kept rigid in the shapes that they have in contact, zero with the same shapes far apart, ±0.4 kJ/mol)

| distance (Å) | interaction energy (kJ/mol) |
| --- | --- |
| 3.42 | -8.2 |
| 3.62 | -15.3 |
| 3.82 | -17.0 |
| 4.02 | -16.1 |
| 4.22 | -14.2 |
| 4.52 | -11.0 |
| 4.82 | -8.3 |
| 5.32 | -5.2 |
| 5.82 | -3.3 |
| 6.82 | -1.4 |
| 7.82 | -0.7 |
| 9.82 | -0.2 |